**Bond dissociation enthalpies, calculated (gas phase, 298.15 K, ±0.02 eV)**

CC(C)CC(C)(C)F:

bond: radicals formed, bond dissociation enthalpy (eV)
C-C: [CH3] + C[CH]CC(C)(C)F, 3.773
C-C: C[CH]C + [CH2]C(C)(C)F, 3.802
C-C: [CH2]C(C)C + C[C](C)F, 3.843
C-C: C[C](F)CC(C)C + [CH3], 3.872
C-F: C[C](C)CC(C)C + [F], 4.997
C-H: [CH2]C(C)CC(C)(C)F + [H], 4.418
C-H: C[C](C)CC(C)(C)F + [H], 4.148
C-H: CC(C)[CH]C(C)(C)F + [H], 4.304
C-H: [CH2]C(C)(F)CC(C)C + [H], 4.477

CC(C)CC(C)(C)N:

C-C: [CH3] + C[CH]CC(C)(C)N, 3.725
C-C: C[CH]C + [CH2]C(C)(C)N, 3.685
C-C: [CH2]C(C)C + C[C](C)N, 3.436
C-C: C[C](N)CC(C)C + [CH3], 3.467
C-N: C[C](C)CC(C)C + [NH2], 3.617
C-H: [CH2]C(C)CC(C)(C)N + [H], 4.369
C-H: C[C](C)CC(C)(C)N + [H], 4.104
C-H: CC(C)[CH]C(C)(C)N + [H], 4.249
C-H: [CH2]C(C)(N)CC(C)C + [H], 4.413
N-H: CC(C)CC(C)(C)[NH] + [H], 4.304

CC(C)CC(C)(C)N(C)C:

C-C: [CH3] + C[CH]CC(C)(C)N(C)C, 3.719
C-C: C[CH]C + [CH2]C(C)(C)N(C)C, 3.687
C-C: [CH2]C(C)C + C[C](C)N(C)C, 3.363
C-C: C[C](CC(C)C)N(C)C + [CH3], 3.403
C-N: C[C](C)CC(C)C + C[N]C, 3.130
C-N: C[N]C(C)(C)CC(C)C + [CH3], 3.256
C-H: [CH2]C(C)CC(C)(C)N(C)C + [H], 4.401
C-H: C[C](C)CC(C)(C)N(C)C + [H], 4.129
C-H: CC(C)[CH]C(C)(C)N(C)C + [H], 4.205
C-H: [CH2]C(C)(CC(C)C)N(C)C + [H], 4.420
C-H: [CH2]N(C)C(C)(C)CC(C)C + [H], 3.964

CC(C)CC(C)(C)O:

C-C: [CH3] + C[CH]CC(C)(C)O, 3.736
C-C: C[CH]C + [CH2]C(C)(C)O, 3.745
C-C: [CH2]C(C)C + C[C](C)O, 3.625
C-C: C[C](O)CC(C)C + [CH3], 3.649
C-O: C[C](C)CC(C)C + [OH], 4.089
C-H: [CH2]C(C)CC(C)(C)O + [H], 4.416
C-H: C[C](C)CC(C)(C)O + [H], 4.134
C-H: CC(C)[CH]C(C)(C)O + [H], 4.256
C-H: [CH2]C(C)(O)CC(C)C + [H], 4.444
O-H: CC(C)CC(C)(C)[O] + [H], 4.548